Bridge cut from silver chloride, Ag24Cl24, calculated

Root-mean-square spreads of the atoms along three axes (Å): as cut 5.6 × 3.0 × 1.3, relaxed 4.1 × 2.5 × 1.9

Energy released: 8.2 eV, ±2%


Mushroom cut from lithium fluoride, Li17F17, heated, 1.5 ps at each temperature

| temperature (K) | bonds left from before heating | pieces | outcome |
| --- | --- | --- | --- |
| 300 | 87% | 1 | bends but holds |
| 700 | 85% | 1 | rearranges |
| 1100 | 65% | 1 | loses its order |
| 1600 | 42% | 1 | loses its order |
| 2200 | 18% | 3 | loses its order and sheds a piece |

Pieces at the end of 2200 K: Li13F13 and 2 Li2F2